**Bond dissociation enthalpies, calculated (gas phase, 298.15 K, some bonds left out, ±0.02 eV)**

NCCOC(=O)C(O)CO:

bond: radicals formed | bond dissociation enthalpy (eV)
O-H: NCCOC(=O)C([O])CO + [H] | 4.780
O-H: NCCOC(=O)C(O)C[O] + [H] | 4.678
C-O: NCC[O] + O=[C]C(O)CO | 4.423
N-H: [NH]CCOC(=O)C(O)CO + [H] | 4.335
C-H: NC[CH]OC(=O)C(O)CO + [H] | 4.311
C-O: [CH2]C(O)C(=O)OCCN + [OH] | 4.198
C-H: NCCOC(=O)C(O)[CH]O + [H] | 4.152
C-O: [CH2]CN + [O]C(=O)C(O)CO | 4.059
C-O: NCCOC(=O)[CH]CO + [OH] | 3.972
C-C: NCCO[C]=O + O[CH]CO | 3.887
C-H: N[CH]COC(=O)C(O)CO + [H] | 3.857
C-H: NCCOC(=O)[C](O)CO + [H] | 3.762
C-N: [NH2] + [CH2]COC(=O)C(O)CO | 3.755
C-C: [CH2]N + [CH2]OC(=O)C(O)CO | 3.616
C-C: NCCOC(=O)[CH]O + [CH2]O | 3.229

COC(=O)C1SCCC2(C(=O)OC)NCCC12:

C-O: C[O] + COC(=O)C12CCSC([C]=O)C1CCN2 | 4.352
C-H: [CH2]OC(=O)C12CCSC(C(=O)OC)C1CCN2 + [H] | 4.321
C-H: [CH2]OC(=O)C1SCCC2(C(=O)OC)NCCC12 + [H] | 4.314
C-O: COC(=O)C1SCCC2([C]=O)NCCC12 + C[O] | 4.291
C-H: COC(=O)C1SC[CH]C2(C(=O)OC)NCCC12 + [H] | 4.288
C-H: COC(=O)C1SCCC2(C(=O)OC)NC[CH]C12 + [H] | 4.240
C-H: COC(=O)C1SCCC2(C(=O)OC)NCC[C]12 + [H] | 4.178
C-H: COC(=O)C1S[CH]CC2(C(=O)OC)NCCC12 + [H] | 4.123
N-H: COC(=O)C1SCCC2(C(=O)OC)[N]CCC12 + [H] | 4.101
C-H: COC(=O)C1SCCC2(C(=O)OC)N[CH]CC12 + [H] | 3.988
C-O: [CH3] + COC(=O)C12CCSC(C([O])=O)C1CCN2 | 3.824
C-C: COC(=O)C1SCC[C]2NCCC21 + CO[C]=O | 3.694
C-C: CO[C]=O + COC(=O)C12CCS[CH]C1CCN2 | 3.667
C-H: COC(=O)[C]1SCCC2(C(=O)OC)NCCC12 + [H] | 3.620